Acidities, calculated (isolated molecules, 298.15 K, from a machine-learned potential, ±0.6 kcal/mol):

CS(=O)(=O)C1CC(CN)CCC1=O

ion formed: atom, deprotonation enthalpy (kcal/mol)
- CS(=O)(=O)[C-]1CC(CN)CCC1=O: C, 340.2
- CS(=O)(=O)C1CC(CN)C[CH-]C1=O: C, 350.7
- [CH2-]S(=O)(=O)C1CC(CN)CCC1=O: C, 358.6

CS(=O)(=O)C1CC(Cl)CCC1=O

- CS(=O)(=O)[C-]1CC(Cl)CCC1=O: C, 335.4
- CS(=O)(=O)C1CC(Cl)C[CH-]C1=O: C, 344.5
- [CH2-]S(=O)(=O)C1CC(Cl)CCC1=O: C, 354.1